Reaction enthalpies from bond strengths, computed (gas phase, 298.15 K, bond dissociation enthalpies in kJ/mol, ±2 kJ/mol)

O=Cc1ncccc1C(F)(F)F + chlorine (ClCl) → O=Cc1nc(Cl)ccc1C(F)(F)F + hydrogen chloride (Cl)
Broken: C-H in O=Cc1ncccc1C(F)(F)F 454, Cl-Cl in chlorine (ClCl) 242
Formed: C-Cl in O=Cc1nc(Cl)ccc1C(F)(F)F 389, H-Cl in hydrogen chloride (Cl) 431
ΔH = 696 - 820 = -124 kJ/mol

NC(=O)c1cccc(C(=O)Cc2ccccc2)c1 + ammonia (N) → NCC(=O)c1cccc(C(N)=O)c1 + benzene (c1ccccc1)
Broken: C-C in NC(=O)c1cccc(C(=O)Cc2ccccc2)c1 409, N-H in ammonia (N) 449
Formed: C-N in NCC(=O)c1cccc(C(N)=O)c1 337, C-H in benzene (c1ccccc1) 471
ΔH = 858 - 808 = 50 kJ/mol

N#CCC1C=CCC1 + chloromethane (CCl) → acetonitrile (CC#N) + ClCC1C=CCC1
Broken: C-C in N#CCC1C=CCC1 509, C-Cl in chloromethane (CCl) 350
Formed: C-C in acetonitrile (CC#N) 512, C-Cl in ClCC1C=CCC1 358
ΔH = 859 - 870 = -11 kJ/mol

C=CCCC(O)C(O)CCO + hydrogen sulfide (S) → C=CCCC(O)S + OCCCO
Broken: C-C in C=CCCC(O)C(O)CCO 349, S-H in hydrogen sulfide (S) 380
Formed: C-S in C=CCCC(O)S 302, C-H in OCCCO 391
ΔH = 729 - 693 = 36 kJ/mol

CS(=O)(=O)CC(=O)NCCO + chlorine (ClCl) → hydrogen chloride (Cl) + CS(=O)(=O)CC(=O)NCC(O)Cl
Broken: H-C in CS(=O)(=O)CC(=O)NCCO 394, Cl-Cl in chlorine (ClCl) 242
Formed: H-Cl in hydrogen chloride (Cl) 431, C-Cl in CS(=O)(=O)CC(=O)NCC(O)Cl 341
ΔH = 636 - 772 = -136 kJ/mol